**Enthalpies of homolysis of NC(=O)CNC(=O)C(N)C1CC1, computed (gas phase, 298.15 K, ±2 kJ/mol)**

bond	radicals formed	enthalpy of homolysis (kJ/mol)
C-N	[NH2] + NC(C(=O)NC[C]=O)C1CC1	425
C-C	N[C]=O + [CH2]NC(=O)C(N)C1CC1	345
C-N	[CH2]C(N)=O + [NH]C(=O)C(N)C1CC1	407
C-N	[NH]CC(N)=O + NC([C]=O)C1CC1	415
C-C	NC(=O)CN[C]=O + N[CH]C1CC1	352
C-N	NC(=O)CNC(=O)[CH]C1CC1 + [NH2]	335
C-C	N[CH]C(=O)NCC(N)=O + [CH]1CC1	364
N-H	[NH]C(=O)CNC(=O)C(N)C1CC1 + [H]	479
C-H	NC(=O)[CH]NC(=O)C(N)C1CC1 + [H]	365
N-H	NC(=O)C[N]C(=O)C(N)C1CC1 + [H]	471
C-H	N[C](C(=O)NCC(N)=O)C1CC1 + [H]	346
N-H	[NH]C(C(=O)NCC(N)=O)C1CC1 + [H]	424
C-H	NC(=O)CNC(=O)C(N)[C]1CC1 + [H]	450
C-H	NC(=O)CNC(=O)C(N)C1[CH]C1 + [H]	457